**Conformers (calculated, isolated molecules, atoms numbered as in the SMILES, hydrogens last, ±0.4 kJ/mol)**

C[C@@H](c1ccc(F)cn1)[C@H]1COCC[C@@H]1OC(F)(F)F

conformer: shape, energy above the lowest (kJ/mol)
1: C1-C2-C3-C4 -107°; C1-C2-C10-C11 41°; C14-C15-O16-C17 98°; C15-O16-C17-F18 -179°; C2 on C10 equatorial; O16 on C15 equatorial, 0.0
2: C1-C2-C3-C4 23°; C1-C2-C10-C11 145°; C14-C15-O16-C17 69°; C15-O16-C17-F18 41°; C2 on C10 equatorial; O16 on C15 equatorial, 0.5
3: C1-C2-C3-C4 10°; C1-C2-C10-C11 -59°; C14-C15-O16-C17 102°; C15-O16-C17-F18 -56°; C2 on C10 equatorial; O16 on C15 equatorial, 1.0
4: C1-C2-C3-C4 -145°; C1-C2-C10-C11 152°; C14-C15-O16-C17 116°; C15-O16-C17-F18 -60°; C2 on C10 axial; O16 on C15 axial, 6.7
5: C1-C2-C3-C4 -143°; C1-C2-C10-C11 -59°; C14-C15-O16-C17 -47°; C15-O16-C17-F18 -168°; C2 on C10 equatorial; O16 on C15 equatorial, 9.9

C[C@@H](c1ccc(N)s1)C1(C(F)(F)C=O)CC1

1: C1-C2-C3-C4 6°; C5-C6-N7-H23 -14°; C1-C2-C9-C10 -60°; C2-C9-C10-F11 -172°; C9-C10-C13-O14 123°, 0.0
2: C1-C2-C3-C4 -167°; C5-C6-N7-H23 -14°; C1-C2-C9-C10 -78°; C2-C9-C10-F11 50°; C9-C10-C13-O14 -83°, 0.5
3: C1-C2-C3-C4 71°; C5-C6-N7-H23 -142°; C1-C2-C9-C10 178°; C2-C9-C10-F11 -166°; C9-C10-C13-O14 81°, 2.2
4: C1-C2-C3-C4 33°; C5-C6-N7-H23 144°; C1-C2-C9-C10 87°; C2-C9-C10-F11 -54°; C9-C10-C13-O14 1°, 3.8
5: C1-C2-C3-C4 -142°; C5-C6-N7-H23 140°; C1-C2-C9-C10 86°; C2-C9-C10-F11 -54°; C9-C10-C13-O14 3°, 3.9

C[C@@H](c1ccc(P(C)C)nc1)C(F)F

1: C1-C2-C3-C4 60°; C5-C6-P7-C8 132°; C1-C2-C12-F13 63°, 0.0
2: C1-C2-C3-C4 51°; C5-C6-P7-C8 130°; C1-C2-C12-F13 -64°, 2.1
3: C1-C2-C3-C4 -122°; C5-C6-P7-C8 132°; C1-C2-C12-F13 62°, 2.4
4: C1-C2-C3-C4 -131°; C5-C6-P7-C8 -123°; C1-C2-C12-F13 -65°, 4.0

C[C@@H](c1ccc(S(N)(=O)=O)cc1)C1CNNC1

1: C1-C2-C3-C4 -113°; C5-C6-S7-N8 -86°; C6-S7-N8-H24 120°; C1-C2-C13-C14 177°, 0.0
2: C1-C2-C3-C4 40°; C5-C6-S7-N8 98°; C6-S7-N8-H24 123°; C1-C2-C13-C14 -65°, 3.1
3: C1-C2-C3-C4 39°; C5-C6-S7-N8 88°; C6-S7-N8-H24 113°; C1-C2-C13-C14 -75°, 3.5
4: C1-C2-C3-C4 59°; C5-C6-S7-N8 -89°; C6-S7-N8-H24 118°; C1-C2-C13-C14 67°, 5.0
5: C1-C2-C3-C4 -143°; C5-C6-S7-N8 92°; C6-S7-N8-H24 -117°; C1-C2-C13-C14 173°, 7.0

C[C@@H](c1ccc2c(c1)CCN2)[C@@H]1N[C@@H]2SCC[C@]2(C(N)=O)S1

1: C1-C2-C3-C4 -143°; C1-C2-C12-N13 -75°; C17-C18-C19-N20 -176°; C18-C19-N20-H42 174°, 0.0
2: C1-C2-C3-C4 -144°; C1-C2-C12-N13 -75°; C17-C18-C19-N20 -177°; C18-C19-N20-H42 26°, 0.0
3: C1-C2-C3-C4 -151°; C1-C2-C12-N13 53°; C17-C18-C19-N20 -174°; C18-C19-N20-H42 27°, 4.1
4: C1-C2-C3-C4 57°; C1-C2-C12-N13 176°; C17-C18-C19-N20 -174°; C18-C19-N20-H42 174°, 7.3

C[C@@H](c1ccc2c(c1)CCN2)[C@@H]1N[C@H]2SCC[C@@]2(C(N)=O)S1

1: C1-C2-C3-C4 -131°; C1-C2-C12-N13 -67°; C17-C18-C19-N20 -175°; C18-C19-N20-H42 -19°, 0.0
2: C1-C2-C3-C4 38°; C1-C2-C12-N13 -73°; C17-C18-C19-N20 -162°; C18-C19-N20-H42 -169°; hydrogen bond N20-H···N13 2.25 Å, 0.8
3: C1-C2-C3-C4 46°; C1-C2-C12-N13 -66°; C17-C18-C19-N20 128°; C18-C19-N20-H42 14°, 1.4
4: C1-C2-C3-C4 47°; C1-C2-C12-N13 -67°; C17-C18-C19-N20 -175°; C18-C19-N20-H42 -178°, 1.7
5: C1-C2-C3-C4 46°; C1-C2-C12-N13 -68°; C17-C18-C19-N20 -175°; C18-C19-N20-H42 -18°, 1.8